Enthalpies of isomers, computed (isolated molecules, 298.15 K, machine-learned potential, ±0.3 kcal/mol)

**C5H9NO4**

{"isomer": "CC(=O)OCNCC(=O)O", "relative_enthalpy_kcal_per_mol": 0.0}
{"isomer": "CC(=O)CNC(=O)OCO", "relative_enthalpy_kcal_per_mol": 1.9}
{"isomer": "COC(=O)CNC(=O)OC", "relative_enthalpy_kcal_per_mol": 2.5}
{"isomer": "COC(=O)CNCC(=O)O", "relative_enthalpy_kcal_per_mol": 7.6}
{"isomer": "N=C(CCC(=O)O)OCO", "relative_enthalpy_kcal_per_mol": 9.5}
{"isomer": "N=C(CCO)OCC(=O)O", "relative_enthalpy_kcal_per_mol": 12.0}
{"isomer": "N=C(CO)OCCC(=O)O", "relative_enthalpy_kcal_per_mol": 13.6}
{"isomer": "CC(=O)OCOC(=N)CO", "relative_enthalpy_kcal_per_mol": 20.1}
{"isomer": "COCC(=N)OCC(=O)O", "relative_enthalpy_kcal_per_mol": 26.1}
{"isomer": "CC(=O)ONCCC(=O)O", "relative_enthalpy_kcal_per_mol": 28.4}
{"isomer": "CC(=O)OCNOC(C)=O", "relative_enthalpy_kcal_per_mol": 32.8}
{"isomer": "COC(=O)CNOC(C)=O", "relative_enthalpy_kcal_per_mol": 41.6}

**C15H13NO5**

{"isomer": "COC(=O)Oc1[nH]ccc1/C=C/c1cccc(C(=O)O)c1", "relative_enthalpy_kcal_per_mol": 0.0}
{"isomer": "COC(=O)Oc1[nH]ccc1/C=C\\c1cccc(C(=O)O)c1", "relative_enthalpy_kcal_per_mol": 1.5}

**C10H14O5**

{"isomer": "CC(=O)O[C@H]1CCC(=O)[C@H](OC(C)=O)C1", "relative_enthalpy_kcal_per_mol": 0.0}
{"isomer": "CC(=O)O[C@H]1CCC(=O)[C@@H](OC(C)=O)C1", "relative_enthalpy_kcal_per_mol": 0.7}